Calculated isomers (gas phase, 298.15 K)

C10H14N4O2 (±0.7 kcal/mol)

isomer                                     relative enthalpy (kcal/mol)
O=C(N[C@@H]1CCCNC1)c1cc(O)ncn1             0.0
O=C(N[C@@H]1CCCCN1)Oc1cnccn1               15.2
O=C(N[C@@H]1C[C@H]2CCO[C@H]2C1)c1c[nH]nn1  32.1
O=Cc1ncc([C@@H](O)N2CCCCC2)nn1             58.7
NCc1cc(C(=O)N[C@@]23CCC[C@@H]2N3)no1       60.7
CO[C@@H]1CC[C@@H]1C#CCN(C)c1nnno1          135.3

C10H17N (±0.5 kcal/mol)

isomer                  relative enthalpy (kcal/mol)
CC(C)/C=C/C=C/C=C/CN    0.0
C=CC/N=C/C=C/C(C)(C)C   2.2
CC(C)(C)/C=C/C=N/C1CC1  5.7
C=CCCN(C)/C=C/C(=C)C    11.3
C=CC/C=C/N(C)CC(=C)C    15.7
C=CC/C=C/N(C)CCC=C      19.4
CC#C/C=C/N(C)CC(C)C     19.5
C#C/C=C/N(C)CC(C)(C)C   21.2
C=C(C)CN(C)/C=C/C1CC1   21.5
C=CCCN(C)/C=C/C1CC1     25.4
C#CCCN(C)/C=C/C(C)C     27.5
CN(C)C=C=CCC1CCC1       35.2

C16H21BrN2O2S (±0.3 kcal/mol)

isomer                                                      relative enthalpy (kcal/mol)
CCOc1ccc(C(=O)[C@@H]2[C@@H](NC)N[C@H]3SCC[C@@H]23)c(Br)c1   0.0
CCOc1ccc(C(=O)[C@@H]2[C@@H](NC)N[C@@H]3SCC[C@H]23)c(Br)c1   1.9
CCOc1ccc(C(=O)[C@@H]2[C@@H](NC)N[C@@H]3SCC[C@@H]23)c(Br)c1  10.8
CCOc1ccc(C(=O)[C@@H]2[C@@H](NC)N[C@H]3SCC[C@H]23)c(Br)c1    11.3

C14H16O3 (±0.3 kcal/mol)

isomer                               relative enthalpy (kcal/mol)
C=C[C@@H](CC(=O)O)O/C=C\c1ccc(C)cc1  0.0
C=C[C@@H](CC(=O)O)O/C=C/c1ccc(C)cc1  1.1

C4H7N3OS (±0.4 kcal/mol)

isomer                 relative enthalpy (kcal/mol)
N#C[C@@](N)(S)CC(N)=O  0.0
C[C@@H](CO)c1nnsn1     24.0
CC(C)Oc1nnsn1          26.0

C16H29N2O3P (±0.3 kcal/mol)

isomer                                                        relative enthalpy (kcal/mol)
C=CC[P@@](C)[C@@]1(C)CO[C@@H]2CCN(C[C@H](O)NC(C)=O)[C@@H]2C1  0.0
C=CC[P@@](C)[C@@]1(C)CO[C@@H]2CCN(C[C@H](O)NC(C)=O)[C@H]2C1   2.8
C=CC[P@@](C)[C@]1(C)CO[C@@H]2CCN(C[C@@H](O)NC(C)=O)[C@H]2C1   5.8

C6H10O3S (±0.5 kcal/mol)

isomer                    relative enthalpy (kcal/mol)
CCOC(=S)CC(=O)OC          0.0
C=CS(=O)(=O)CCC(C)=O      17.2
CS(=O)(=O)C/C=C/CC=O      19.4
COCC(=S)OCC(C)=O          23.2
C#CC[C@@H](O)CS(C)(=O)=O  39.4
C=CS(=O)(=O)CC[C@@H]1CO1  47.4

C7H10N4OS2 (±0.2 kcal/mol)

isomer                        relative enthalpy (kcal/mol)
CSc1nc(/C=N/[C@@H]2COCN2)ns1  0.0
CSc1nc(/C=N\[C@@H]2COCN2)ns1  2.7